**Calculated bond dissociation enthalpy by substituent (isolated molecules, 298.15 K, ±0.5 kcal/mol)**

| substituent | molecule | product | bond dissociation enthalpy (kcal/mol) |
| --- | --- | --- | --- |
| ethyl | CCC(CN)CC(N)=O | CCC(C[NH])CC(N)=O + [H] | 99.9 |
| H | NCCCC(N)=O | [NH]CCCC(N)=O + [H] | 100.0 |
| hydroxymethyl | NCC(CO)CC(N)=O | [NH]CC(CO)CC(N)=O + [H] | 100.1 |
| amino | NCC(N)CC(N)=O | [NH]CC(N)CC(N)=O + [H] | 100.5 |
| vinyl | C=CC(CN)CC(N)=O | C=CC(C[NH])CC(N)=O + [H] | 100.6 |
| methyl | CC(CN)CC(N)=O | CC(C[NH])CC(N)=O + [H] | 101.6 |

| substituent | molecule | product | bond dissociation enthalpy (kcal/mol) |
| --- | --- | --- | --- |
| trifluoromethoxy | CN(C)NC(=O)NOC(F)(F)F | CN(C)[N]C(=O)NOC(F)(F)F + [H] | 82.5 |
| ethynyl | C#CNC(=O)NN(C)C | C#CNC(=O)[N]N(C)C + [H] | 83.1 |
| methylthio | CSNC(=O)NN(C)C | CSNC(=O)[N]N(C)C + [H] | 83.3 |
| cyclopropyl | CN(C)NC(=O)NC1CC1 | CN(C)[N]C(=O)NC1CC1 + [H] | 83.5 |
| cyclobutyl | CN(C)NC(=O)NC1CCC1 | CN(C)[N]C(=O)NC1CCC1 + [H] | 83.7 |
| H | CN(C)NC(N)=O | CN(C)[N]C(N)=O + [H] | 84.0 |
| carboxymethyl | CN(C)NC(=O)NCC(=O)O | CN(C)[N]C(=O)NCC(=O)O + [H] | 84.5 |

| substituent | molecule | product | bond dissociation enthalpy (kcal/mol) |
| --- | --- | --- | --- |
| dimethylamino | CN(C)c1cccc(C(=O)NCS)c1 | CN(C)c1[c]ccc(C(=O)NCS)c1 + [H] | 111.5 |
| acetyl | CC(=O)c1cccc(C(=O)NCS)c1 | CC(=O)c1[c]ccc(C(=O)NCS)c1 + [H] | 112.1 |
| cyclopropyl | O=C(NCS)c1cccc(C2CC2)c1 | O=C(NCS)c1cc[c]c(C2CC2)c1 + [H] | 112.3 |
| aminomethyl | NCc1cccc(C(=O)NCS)c1 | NCc1[c]ccc(C(=O)NCS)c1 + [H] | 112.7 |
| methyl | Cc1cccc(C(=O)NCS)c1 | Cc1[c]ccc(C(=O)NCS)c1 + [H] | 112.7 |
| methylthio | CSc1cccc(C(=O)NCS)c1 | CSc1[c]ccc(C(=O)NCS)c1 + [H] | 112.9 |
| H | O=C(NCS)c1ccccc1 | O=C(NCS)c1cc[c]cc1 + [H] | 112.9 |
| hydroxymethyl | O=C(NCS)c1cccc(CO)c1 | O=C(NCS)c1cc[c]c(CO)c1 + [H] | 112.9 |
| benzyl | O=C(NCS)c1cccc(Cc2ccccc2)c1 | O=C(NCS)c1cc[c]c(Cc2ccccc2)c1 + [H] | 113.2 |
| mercapto | O=C(NCS)c1cccc(S)c1 | O=C(NCS)c1cc[c]c(S)c1 + [H] | 113.3 |
| amino | Nc1cccc(C(=O)NCS)c1 | Nc1[c]ccc(C(=O)NCS)c1 + [H] | 113.4 |
| methoxy | COc1cccc(C(=O)NCS)c1 | COc1[c]ccc(C(=O)NCS)c1 + [H] | 113.5 |
| formyl | O=Cc1cccc(C(=O)NCS)c1 | O=Cc1[c]ccc(C(=O)NCS)c1 + [H] | 113.6 |
| methoxycarbonyl | COC(=O)c1cccc(C(=O)NCS)c1 | COC(=O)c1[c]ccc(C(=O)NCS)c1 + [H] | 114.0 |
| bromo | O=C(NCS)c1cccc(Br)c1 | O=C(NCS)c1cc[c]c(Br)c1 + [H] | 114.3 |
| acetoxy | CC(=O)Oc1cccc(C(=O)NCS)c1 | CC(=O)Oc1[c]ccc(C(=O)NCS)c1 + [H] | 114.3 |
| trifluoromethyl | O=C(NCS)c1cccc(C(F)(F)F)c1 | O=C(NCS)c1cc[c]c(C(F)(F)F)c1 + [H] | 114.4 |
| methylsulfonyl | CS(=O)(=O)c1cccc(C(=O)NCS)c1 | CS(=O)(=O)c1[c]ccc(C(=O)NCS)c1 + [H] | 114.6 |
| fluoro | O=C(NCS)c1cccc(F)c1 | O=C(NCS)c1cc[c]c(F)c1 + [H] | 115.5 |
| nitro | O=C(NCS)c1cccc([N+](=O)[O-])c1 | O=C(NCS)c1cc[c]c([N+](=O)[O-])c1 + [H] | 115.8 |